Effects of one substituent (computed, isolated molecules, 298.15 K, ±0.5 kcal/mol)

Bond dissociation enthalpy:

| substituent | molecule | product | bond dissociation enthalpy (kcal/mol) |
| --- | --- | --- | --- |
| phenyl | CSC(N)C(=O)NCc1ccccc1 | CSC(N)C(=O)N[CH]c1ccccc1 + [H] | 83.7 |
| methoxycarbonyl | COC(=O)CNC(=O)C(N)SC | COC(=O)[CH]NC(=O)C(N)SC + [H] | 84.4 |
| carboxy | CSC(N)C(=O)NCC(=O)O | CSC(N)C(=O)N[CH]C(=O)O + [H] | 85.7 |
| acetamido | CSC(N)C(=O)NCNC(C)=O | CSC(N)C(=O)N[CH]NC(C)=O + [H] | 91.5 |
| methylthio | CSCNC(=O)C(N)SC | CS[CH]NC(=O)C(N)SC + [H] | 91.9 |
| isopropyl | CSC(N)C(=O)NCC(C)C | CSC(N)C(=O)N[CH]C(C)C + [H] | 94.0 |
| ethyl | CCCNC(=O)C(N)SC | CC[CH]NC(=O)C(N)SC + [H] | 94.6 |
| hydroxymethyl | CSC(N)C(=O)NCCO | CSC(N)C(=O)N[CH]CO + [H] | 94.9 |
| amino | CSC(N)C(=O)NCN | CSC(N)C(=O)N[CH]N + [H] | 95.0 |
| aminomethyl | CSC(N)C(=O)NCCN | CSC(N)C(=O)N[CH]CN + [H] | 95.1 |
| tert-butyl | CSC(N)C(=O)NCC(C)(C)C | CSC(N)C(=O)N[CH]C(C)(C)C + [H] | 95.7 |
| acetoxy | CSC(N)C(=O)NCOC(C)=O | CSC(N)C(=O)N[CH]OC(C)=O + [H] | 99.2 |

| substituent | molecule | product | bond dissociation enthalpy (kcal/mol) |
| --- | --- | --- | --- |
| dimethylamino | CN(C)c1ccc(C#N)cn1 | CN(C)c1[c]cc(C#N)cn1 + [H] | 111.7 |
| phenyl | N#Cc1ccc(-c2ccccc2)nc1 | N#Cc1c[c]c(-c2ccccc2)nc1 + [H] | 112.2 |
| vinyl | C=Cc1ccc(C#N)cn1 | C=Cc1[c]cc(C#N)cn1 + [H] | 113.6 |
| bromo | N#Cc1ccc(Br)nc1 | N#Cc1c[c]c(Br)nc1 + [H] | 114.9 |
| chloro | N#Cc1ccc(Cl)nc1 | N#Cc1c[c]c(Cl)nc1 + [H] | 115.1 |
| cyano | N#Cc1ccc(C#N)nc1 | N#Cc1c[c]c(C#N)nc1 + [H] | 115.3 |
| hydroxy | N#Cc1ccc(O)nc1 | N#Cc1c[c]c(O)nc1 + [H] | 115.5 |
| methoxycarbonyl | COC(=O)c1ccc(C#N)cn1 | COC(=O)c1[c]cc(C#N)cn1 + [H] | 115.6 |
| fluoro | N#Cc1ccc(F)nc1 | N#Cc1c[c]c(F)nc1 + [H] | 115.7 |
| acetyl | CC(=O)c1ccc(C#N)cn1 | CC(=O)c1[c]cc(C#N)cn1 + [H] | 115.7 |
| carbamoyl | N#Cc1ccc(C(N)=O)nc1 | N#Cc1c[c]c(C(N)=O)nc1 + [H] | 116.4 |
| carboxy | N#Cc1ccc(C(=O)O)nc1 | N#Cc1c[c]c(C(=O)O)nc1 + [H] | 116.6 |

Oxime formation with NO:

| substituent | molecule | product | reaction enthalpy (kcal/mol) |
| --- | --- | --- | --- |
| dihydroxyboryl | O=CB(O)O | ON=CB(O)O + O | -21.2 |
| cyano | N#CC=O | N#CC=NO + O | -18.2 |
| trifluoromethyl | O=CC(F)(F)F | ON=CC(F)(F)F + O | -16.3 |
| fluoromethyl | O=CCF | ON=CCF + O | -14.1 |
| vinyl | C=CC=O (acrolein) | C=CC=NO + O | -14.1 |
| 4-nitrophenyl | O=Cc1ccc([N+](=O)[O-])cc1 | O=[N+]([O-])c1ccc(C=NO)cc1 + O | -13.8 |
| methoxymethyl | COCC=O | COCC=NO + O | -13.8 |
| 2-furyl | O=Cc1ccco1 (2-formylfuran) | ON=Cc1ccco1 + O | -13.7 |
| propargyl | C#CCC=O | C#CCC=NO + O | -13.5 |
| cyclobutyl | O=CC1CCC1 (formylcyclobutane) | ON=CC1CCC1 + O | -12.9 |
| 2-thienyl | O=Cc1cccs1 (2-formylthiophene) | ON=Cc1cccs1 + O | -12.3 |
| 4-methoxyphenyl | COc1ccc(C=O)cc1 | COc1ccc(C=NO)cc1 + O | -11.6 |